Isomers, computed (gas phase, 298.15 K, ±0.9 kJ/mol)

C8H15NO

isomer: relative enthalpy (kJ/mol)
CC(C)C/C=C\C(=O)CN: 8
CC(C)C/C=C/C(=O)CN: 0

C8H15NO2

C=C[C@@H](COC)OC/C=C/N: 4
C=C[C@@H](COC)OC/C=C\N: 0